## Calculated reaction thermochemistry (gas phase, 298.15 K, ±0.6 kcal/mol)

reaction,ΔH (kcal/mol),ΔG (kcal/mol)
NC(=O)CCP(=O)(O)O + ClCl -> NC(=O)CC(Cl)P(=O)(O)O + Cl,-25.3,-24.4
NC(=O)CCP(=O)(O)O + C -> CCCP(=O)(O)O + NC=O,13.1,8.8
NCCCC(F)(F)F + ClCl -> NCCC(Cl)C(F)(F)F + Cl,-26.3,-25.4
NCCCC(F)(F)F + C -> CCCC(F)(F)F + CN,4.9,2.9
NCCCC(F)F + ClCl -> NCCC(Cl)C(F)F + Cl,-28.9,-28.3
NCCCC(F)F + ClCl -> NCC(Cl)CC(F)F + Cl,-31.6,-31.0
NCCCC1CCC1 + [H][H] -> CCCCCCCN,-33.7,-26.8
NCCCC1CCC1 + ClCl -> NCCCC1(Cl)CCC1 + Cl,-33.9,-32.9
NCCCC1CO1 + C -> CCCC1CO1 + CN,5.4,2.7
NCCCC1CO1 + O -> NCCCC(O)CO,-24.8,-13.7
NCCCCCO + C -> CCCCCO + CN,6.1,2.4
NCCCCCO + ClCl -> NCCCC(Cl)CO + Cl,-32.0,-32.7
NCCCCCl + C -> CCCCN + CCl,5.1,3.7
NCCCCCl + C -> CCCN + CCCl,3.0,0.9